# Calculated conformers of NC(=O)[C@H]1COC(=O)[C@H]1c1ccccc1 (gas phase, atoms numbered as in the SMILES, hydrogens last, from a machine-learned potential, ±0.4 kJ/mol)

{"conformer": "1", "shape": "H16-N1-C2-O3 -15°; N1-C2-C4-C5 158°; C7-C9-C10-C11 35°", "delta_e_kj_per_mol": 0.0}
{"conformer": "2", "shape": "H16-N1-C2-O3 -13°; N1-C2-C4-C5 -173°; C7-C9-C10-C11 -112°", "delta_e_kj_per_mol": 3.5}
{"conformer": "3", "shape": "H16-N1-C2-O3 13°; N1-C2-C4-C5 -36°; C7-C9-C10-C11 -155°", "delta_e_kj_per_mol": 4.7}
{"conformer": "4", "shape": "H16-N1-C2-O3 -176°; N1-C2-C4-C5 -51°; C7-C9-C10-C11 -21°", "delta_e_kj_per_mol": 7.0}